Computed geometry and vibrations of C[Si](C)(C)[C@@H]1C(=O)N[C@@H]1[C@@H]1CO1, C8H15NO2Si (isolated molecules, Å, at the energy minimum)

27
C[Si](C)(C)[C@@H]1C(=O)N[C@@H]1[C@@H]1CO1
H 2.335 -2.610 -0.161
H -0.818 -1.862 1.883
H 1.083 0.672 1.676
C -1.311 -1.577 0.952
C -1.861 1.275 1.956
C -1.856 0.707 -1.032
C 1.814 0.102 -0.338
H -2.370 -1.824 1.049
H 1.166 -3.152 -1.471
O 2.489 -1.578 -2.014
H -1.517 0.080 -1.857
C 1.775 -2.361 -1.054
H -1.647 2.331 1.786
H 2.566 1.833 -1.582
H 0.541 -0.756 -1.912
H 2.730 -0.208 0.169
Si -1.093 0.246 0.607
C 1.409 -0.968 -1.298
C 1.068 2.035 -0.026
C 0.746 0.688 0.637
H -0.898 -2.191 0.151
H -2.941 0.608 -0.971
N 1.910 1.438 -0.928
H -2.944 1.144 1.983
O 0.724 3.177 0.137
H -1.467 1.005 2.936
H -1.632 1.746 -1.281

Vibrational wavenumbers, cm⁻¹: 35, 59, 65, 94, 107, 143, 149, 164, 174, 183, 203, 217, 239, 269, 310, 369, 422, 464, 543, 596, 650, 683, 691, 707, 711, 759, 782, 801, 849, 857, 869, 873, 884, 928, 955, 1017, 1034, 1099, 1133, 1151, 1162, 1174, 1176, 1229, 1277, 1284, 1289, 1293, 1300, 1329, 1382, 1457, 1460, 1462, 1470, 1472, 1472, 1479, 1535, 1839, 3027, 3028, 3029, 3053, 3074, 3108, 3108, 3110, 3112, 3115, 3116, 3120, 3152, 3206, 3619
Zero-point energy: 5.998 eV
Entropy at 298.15 K (vibrations below 60 cm^-1 counted as 60): 511.7 J/(mol K)
Rotational constants (GHz): 1.044, 0.676, 0.486